Computed conformers of C[C@H]1CNCC[C@@H]1C(=O)O/C=N\O (gas phase, atoms numbered as in the SMILES, hydrogens last, from a machine-learned potential, ±0.1 kcal/mol)

conformer: shape, energy above the lowest (kcal/mol)
1: C6-C7-C8-O9 -95°; C7-C8-O10-C11 -175°; C8-O10-C11-N12 179°; C11-N12-O13-H27 180°; C1 on C2 equatorial; C8 on C7 equatorial, 0.00
2: C6-C7-C8-O9 -89°; C7-C8-O10-C11 -176°; C8-O10-C11-N12 -179°; C11-N12-O13-H27 180°; C1 on C2 equatorial; C8 on C7 equatorial, 0.01
3: C6-C7-C8-O9 110°; C7-C8-O10-C11 178°; C8-O10-C11-N12 176°; C11-N12-O13-H27 -179°; C1 on C2 equatorial; C8 on C7 equatorial, 0.13
4: C6-C7-C8-O9 110°; C7-C8-O10-C11 179°; C8-O10-C11-N12 179°; C11-N12-O13-H27 0°; C1 on C2 equatorial; C8 on C7 equatorial, 2.86
5: C6-C7-C8-O9 -162°; C7-C8-O10-C11 180°; C8-O10-C11-N12 177°; C11-N12-O13-H27 180°, 4.61